Torsional energies (calculated, gas phase, the rest relaxed at each angle, atoms numbered as in the SMILES, hydrogens last, ±0.1 kcal/mol):

**C#C[C@@H](C)O**

| C2-C3-O5-H11 angle (degrees) | energy (kcal/mol) |
| --- | --- |
| -150 | 2.2 |
| -120 | 2.3 |
| -90 | 1.2 |
| -60 | 0.3 |
| -30 | 0.5 |
| 0 | 0.7 |
| 30 | 0.2 |
| 60 | 0.1 |
| 90 | 1.2 |
| 120 | 2.3 |
| 150 | 2.2 |
| 180 | 1.8 |

**O=C1C=CC(=O)C(CF)=C1**

| C5-C7-C8-F9 angle (degrees) | energy (kcal/mol) |
| --- | --- |
| -150 | 1.3 |
| -120 | 2.8 |
| -90 | 2.4 |
| -60 | 2.6 |
| -30 | 6.0 |
| 0 | 8.5 |
| 30 | 6.0 |
| 60 | 2.6 |
| 90 | 2.4 |
| 120 | 2.8 |
| 150 | 1.3 |
| 180 | 0.0 |

**COC(=O)[C@@H]1C=COC1**

| O2-C3-C5-C6 angle (degrees) | energy (kcal/mol) |
| --- | --- |
| -150 | 1.8 |
| -120 | 1.2 |
| -90 | 0.3 |
| -60 | 0.0 |
| -30 | 0.8 |
| 0 | 1.7 |
| 30 | 1.9 |
| 60 | 1.4 |
| 90 | 1.1 |
| 120 | 1.5 |
| 150 | 1.4 |
| 180 | 1.4 |

**CCC(C)(C)c1ccco1**

| C1-C2-C3-C4 angle (degrees) | energy (kcal/mol) |
| --- | --- |
| -150 | 1.8 |
| -120 | 4.9 |
| -90 | 2.5 |
| -60 | 1.1 |
| -30 | 2.8 |
| 0 | 5.5 |
| 30 | 2.8 |
| 60 | 1.1 |
| 90 | 2.5 |
| 120 | 4.9 |
| 150 | 1.8 |
| 180 | 0.0 |

**C1=C[C@@H](c2ccncc2)CC1**

| C2-C3-C4-C5 angle (degrees) | energy (kcal/mol) |
| --- | --- |
| -150 | 0.0 |
| -120 | 0.2 |
| -90 | 0.8 |
| -60 | 1.9 |
| -30 | 2.1 |
| 0 | 0.7 |
| 30 | 0.0 |
| 60 | 0.2 |
| 90 | 0.8 |
| 120 | 1.9 |
| 150 | 2.3 |
| 180 | 0.7 |